Computed isomers (isolated molecules, 298.15 K, ±1.3 kJ/mol)

C16H22N4O3S:

isomer: ΔH relative to the lowest isomer listed (kJ/mol)
- NC(=O)[C@H]1C[C@H]2SCCC[C@H]2[C@H](NC(=O)Nc2ccccn2)[C@H]1O: 20
- NC(=O)[C@H]1C[C@H]2SCCC[C@@H]2[C@H](NC(=O)Nc2ccccn2)[C@@H]1O: 9
- NC(=O)[C@H]1C[C@@H]2SCCC[C@H]2[C@H](NC(=O)Nc2ccccn2)[C@H]1O: 2
- NC(=O)[C@H]1C[C@H]2SCCC[C@@H]2[C@H](NC(=O)Nc2ccccn2)[C@H]1O: 0

C13H23NO5S:

- COC[C@H]1[C@H](C(=O)OC)[C@@H]2CCCCN[C@@]21S(C)(=O)=O: 13
- COC[C@H]1[C@H](C(=O)OC)[C@H]2CCCCN[C@@]12S(C)(=O)=O: 0
- COC[C@H]1[C@H](C(=O)OC)[C@H]2CCCCN[C@]12S(C)(=O)=O: 31
- COC[C@H]1[C@@H](C(=O)OC)[C@H]2CCCCN[C@]12S(C)(=O)=O: 49